Reaction energies (computed, isolated molecules, 298.15 K, ±0.03 eV)

reaction: reaction enthalpy (eV), Gibbs energy of reaction (eV)
C=CC1CC1c1ccc(C)cc1Cl + hydrogen chloride (Cl) = C=CC1CC1c1ccc(C)cc1 + chlorine (ClCl): 1.314, 1.280
Cc1ccc(C2CC2C(Br)CBr)cc1 = C=CC1CC1c1ccc(C)cc1 + bromine (BrBr): 1.289, 0.784